Computed enthalpies of isomers (isolated molecules, 298.15 K)

C6H11NO2Si (±0.2 kcal/mol):

isomer	enthalpy above the lowest of these (kcal/mol)
C=CO[C@H]([SiH3])/C=C\C(N)=O	0.0
C=CO[C@H]([SiH3])/C=C/C(N)=O	0.6

C16H19F3N2O (±0.9 kcal/mol):

isomer	enthalpy above the lowest of these (kcal/mol)
CCOCc1ccc2cnnc(C(C)(C)CC(F)(F)F)c2c1	0.0
C#C[C@H]1CC[C@H](NCc2cccc(OC(F)(F)F)c2)CCN1	31.2

C17H30N2O3Si (±1 kcal/mol):

isomer	enthalpy above the lowest of these (kcal/mol)
CC[C@H]1C[C@@H]([Si](C)(C)C)[C@@](C)(C#N)[C@]1(CCO)C(=O)CC(N)=O	0.0
CCO[C@H]1CCC[C@H](NCC[Si@@](C)(CC=O)c2coc(C)n2)C1	28.8

C12H22NO4PS (±0.3 kcal/mol):

isomer	enthalpy above the lowest of these (kcal/mol)
CCO[C@H](CP(C)C)c1snc([C@@H](O)CCO)c1O	0.0
CCO[C@H](CP(C)C)c1snc([C@H](O)CCO)c1O	4.1

C15H23N3O2S (±0.3 kcal/mol):

isomer	enthalpy above the lowest of these (kcal/mol)
CCCOc1ncc(C(=O)[C@H]2S[C@H](CC)CC[C@H]2C)nn1	0.0
CCCOc1ncc(C(=O)[C@H]2S[C@@H](CC)CC[C@@H]2C)nn1	1.6
CCCOc1ncc(C(=O)[C@H]2S[C@H](CC)CC[C@@H]2C)nn1	2.1
CCCOc1ncc(C(=O)[C@H]2S[C@@H](CC)CC[C@H]2C)nn1	3.5

C19H20ClN3 (±0.3 kcal/mol):

isomer	enthalpy above the lowest of these (kcal/mol)
CC[C@H]1CCC[C@@H]1Cc1cc2nnc3cccnc3c2cc1Cl	0.0
CC[C@H]1CCC[C@H]1Cc1cc2nnc3cccnc3c2cc1Cl	0.9